# Computed geometry (isolated molecules, Å, at the energy minimum)

## COCOC(=O)CC(N)=O, C5H9NO4

19
COCOC(=O)CC(N)=O C5H9NO4
C -1.8355 2.4032 1.5209
O -2.2189 2.0349 0.2037
C -1.1891 1.5159 -0.5305
O -0.8636 0.2097 0.0092
C 0.0996 -0.4398 -0.6433
O 0.6736 0.0232 -1.6040
C 0.3375 -1.8060 -0.0567
C 1.7816 -2.2916 0.0075
N 2.5900 -1.9002 -1.0003
O 2.1279 -3.0367 0.9029
H -2.6826 2.9191 1.9593
H -1.5926 1.5246 2.1166
H -0.9733 3.0738 1.4936
H -0.2848 2.1268 -0.4820
H -1.5207 1.3965 -1.5569
H -0.0765 -1.8673 0.9438
H -0.2089 -2.5149 -0.6835
H 3.5509 -2.1856 -0.9606
H 2.2852 -1.1857 -1.6398

Rotational constants (GHz): 3.258, 0.571, 0.518

## O=C1OC[C@H](C2CC2)[C@H]1F, C7H9FO2

19
O=C1OC[C@H](C2CC2)[C@H]1F C7H9FO2
O -0.6370 3.6935 -0.6694
C -0.2161 2.5795 -0.6708
O 1.0588 2.2587 -0.9973
C 1.2623 0.8394 -0.8605
C 0.1521 0.3441 0.0640
C -0.1531 -1.1162 -0.0700
C 0.6185 -2.1060 0.7594
C -0.8275 -1.8321 1.0641
C -0.9617 1.2941 -0.3219
F -1.8737 1.5085 0.6749
H 2.2603 0.6842 -0.4631
H 1.1920 0.3796 -1.8475
H 0.4235 0.5737 1.0986
H -0.4234 -1.4332 -1.0701
H 0.8720 -3.0539 0.3120
H 1.3577 -1.7124 1.4416
H -1.5486 -2.5958 0.8203
H -1.0578 -1.2516 1.9447
H -1.4983 0.9459 -1.2090

Rotational constants (GHz): 2.693, 0.923, 0.722

## OC/C=C/C=N/OC(F)(F)F, C5H6F3NO2

17
OC/C=C/C=N/OC(F)(F)F C5H6F3NO2
O -0.1707 -1.6502 3.1466
C -0.3258 -0.2506 3.2181
C -0.2340 0.4428 1.8953
C -0.1057 -0.1829 0.7202
C -0.0240 0.5572 -0.5213
N 0.0936 -0.0834 -1.6217
O 0.1535 0.8554 -2.6851
C 0.2713 0.1846 -3.8625
F 0.3357 1.1068 -4.8071
F -0.7670 -0.6038 -4.1033
F 1.3669 -0.5603 -3.9151
H 0.7385 -1.8415 2.9090
H 0.3981 0.1950 3.9081
H -1.3136 -0.0770 3.6466
H -0.2820 1.5269 1.9228
H -0.0723 -1.2621 0.6628
H -0.0625 1.6431 -0.5133

Rotational constants (GHz): 3.665, 0.333, 0.323